Calculated positions (Å) and forces (eV/Å, ±0.009), distorted molecules. Atoms in the order of the SMILES, hydrogens last

NC/C=C\Cc1ccc([N+](=O)[O-])cc1

Energy above the relaxed shape: 1.22 eV

atom  x (Å)  y (Å)  z (Å)  Fx (eV/Å)  Fy (eV/Å)  Fz (eV/Å)
N1    -2.62  -1.97  0.48   1.74       2.97       0.99
C2    -2.29  -1.57  1.85   -0.80      2.05       -0.35
C3    -0.87  -1.70  2.13   1.62       -0.58      0.29
C4    0.10   -0.76  2.04   0.74       -3.42      1.28
C5    -0.06  0.60   1.59   -0.56      2.76       2.12
C6    0.50   0.81   0.25   3.24       2.90       -1.30
C7    1.67   1.70   0.09   -3.39      -2.95      -1.15
C8    2.14   1.82   -1.20  0.80       0.68       0.60
C9    1.52   1.22   -2.28  2.32       0.93       -0.64
N10   2.15   1.38   -3.61  -1.49      0.19       -3.06
O11   1.55   0.86   -4.63  1.30       0.71       2.76
O12   3.11   2.14   -3.77  -0.41      -0.74      0.83
C13   0.45   0.42   -2.15  -0.74      -1.05      -2.57
C14   -0.02  0.26   -0.90  -2.91      -2.17      3.11
H15   -2.29  -2.85  0.34   0.89       -2.92      -0.66
H16   -3.57  -1.95  0.39   -2.78      -0.16      -0.55
H17   -2.59  -0.52  2.02   0.16       -0.22      -0.58
H18   -2.87  -2.06  2.59   -0.47      -1.09      0.81
H19   -0.58  -2.73  2.42   0.17       0.63       -0.05
H20   1.12   -1.12  2.34   -1.06      0.67       -0.55
H21   0.45   1.32   2.35   -0.77      -1.20      -1.42
H22   -1.13  0.87   1.62   0.40       -0.07      -0.20
H23   2.07   2.11   0.97   0.82       0.72       0.64
H24   3.03   2.39   -1.35  0.34       0.32       -0.40
H25   0.03   -0.11  -3.02  0.26       0.46       0.68
H26   -0.87  -0.44  -0.69  0.58       0.58       -0.62

Bond to hydrogen, length, relaxed length, force on H away from its neighbour:
N1–H15 0.95 1.01 3.11
N1–H16 0.95 1.01 2.82
C2–H17 1.11 1.08 -0.34
C2–H18 1.06 1.10 1.33
C3–H19 1.11 1.09 -0.55
C4–H20 1.12 1.08 -1.33
C5–H21 1.16 1.09 -2.01
C5–H22 1.10 1.08 -0.41
C7–H23 1.05 1.08 1.13
C8–H24 1.07 1.08 0.51
C13–H25 1.10 1.08 -0.86
C14–H26 1.12 1.08 -0.92

O=C(O)C[C@H]1C=C1F

Energy above the relaxed shape: 2.62 eV

atom  x (Å)  y (Å)  z (Å)  Fx (eV/Å)  Fy (eV/Å)  Fz (eV/Å)
O1    1.29   1.41   -1.27  -2.61      0.49       7.39
C2    0.87   1.35   0.05   4.01       -0.31      -6.67
O3    1.20   2.24   0.99   0.88       2.55       -2.78
C4    0.40   0.06   0.60   -4.31      4.35       2.52
C5    -0.12  -0.89  -0.33  -0.55      -3.34      -4.45
C6    -1.22  -1.86  0.10   -1.74      1.93       -3.74
C7    -1.60  -1.06  -0.95  3.71       -0.11      3.85
F8    -2.43  -0.41  -1.74  0.08       -0.81      0.47
H9    1.64   3.06   0.47   -1.37      -2.73      1.62
H10   1.13   -0.29  1.24   1.53       -0.91      1.24
H11   -0.52  0.48   1.39   2.23       -1.45      -1.88
H12   0.74   -1.28  -1.09  -1.93      0.81       1.87
H13   -1.51  -2.72  0.64   0.07       -0.47      0.58

Bond to hydrogen, length, relaxed length, force on H away from its neighbour:
O3–H9 1.07 0.97 -3.46
C4–H10 1.03 1.09 2.16
C4–H11 1.28 1.09 -3.23
C5–H12 1.21 1.09 -2.80
C6–H13 1.06 1.07 0.66

C#CCC(=C=O)C(F)F

Energy above the relaxed shape: 0.23 eV

atom  x (Å)  y (Å)  z (Å)  Fx (eV/Å)  Fy (eV/Å)  Fz (eV/Å)
C1    0.42   2.70   0.17   0.30       -1.51      -0.42
C2    0.65   1.58   -0.21  -0.26      -0.04      -0.19
C3    0.88   0.20   -0.71  1.00       0.33       0.60
C4    0.10   -0.82  0.11   -1.04      2.03       -1.69
C5    0.71   -1.74  0.75   2.28       -4.09      3.01
O6    1.25   -2.60  1.37   -1.16      2.07       -1.55
C7    -1.39  -0.75  0.13   -0.38      2.28       -0.19
F8    -1.90  -0.93  -1.13  0.19       -0.11      0.18
F9    -1.90  -1.68  0.92   -0.40      -0.96      0.56
H10   0.21   3.63   0.56   -0.21      1.19       0.40
H11   1.97   0.00   -0.60  -0.95      -0.01      -0.29
H12   0.61   0.13   -1.76  0.02       -0.02      0.02
H13   -1.77  0.26   0.48   0.60       -1.16      -0.46

Bond to hydrogen, length, relaxed length, force on H away from its neighbour:
C1–H10 1.03 1.06 1.27
C3–H11 1.11 1.10 -0.96
C3–H12 1.09 1.09 -0.02
C7–H13 1.13 1.09 -1.38